Vibrations (computed, isolated molecules, harmonic)

**CC(C)CC(=O)O[C@H](C)CC(F)(F)F, C9H15F3O2**

Vibrational wavenumbers, cm⁻¹: 16, 33, 46, 57, 74, 116, 150, 177, 205, 229, 242, 250, 270, 304, 329, 368, 377, 414, 440, 469, 484, 542, 565, 643, 673, 738, 837, 850, 855, 913, 914, 937, 952, 969, 984, 1001, 1058, 1109, 1124, 1156, 1166, 1194, 1202, 1206, 1239, 1283, 1293, 1322, 1327, 1357, 1378, 1383, 1399, 1411, 1418, 1428, 1437, 1472, 1477, 1492, 1498, 1501, 1511, 1512, 1515, 1793, 3028, 3030, 3046, 3053, 3056, 3077, 3096, 3101, 3106, 3112, 3115, 3118, 3124, 3137, 3147
Zero-point energy: 624.6 kJ/mol
Entropy at 298.15 K (vibrations below 60 cm^-1 counted as 60): 524.7 J/(mol K)
Rotational constants (GHz): 0.874, 0.455, 0.351

**C#C[C@H]1Cc2cc(C(=O)OC)ccc2C[C@@H](OCO)C1, C16H18O4**

Vibrational wavenumbers, cm⁻¹: 31, 38, 41, 61, 78, 102, 121, 125, 136, 160, 174, 200, 214, 250, 273, 303, 313, 320, 351, 368, 383, 426, 430, 458, 475, 511, 516, 543, 572, 610, 627, 648, 651, 668, 750, 775, 793, 819, 851, 864, 892, 907, 929, 938, 963, 984, 1006, 1030, 1032, 1044, 1071, 1088, 1106, 1121, 1136, 1145, 1155, 1174, 1186, 1208, 1226, 1233, 1245, 1268, 1282, 1295, 1315, 1319, 1331, 1332, 1348, 1358, 1379, 1393, 1408, 1414, 1448, 1455, 1480, 1485, 1487, 1496, 1503, 1509, 1530, 1539, 1622, 1662, 1777, 2170, 3023, 3025, 3033, 3036, 3042, 3049, 3066, 3089, 3102, 3104, 3108, 3148, 3178, 3179, 3191, 3221, 3462, 3836
Zero-point energy: 821.5 kJ/mol
Entropy at 298.15 K (vibrations below 60 cm^-1 counted as 60): 593.7 J/(mol K)
Rotational constants (GHz): 0.518, 0.173, 0.139

**CC(=O)OC(CS(C)(=O)=O)OC(C)=O, C7H12O6S**

Vibrational wavenumbers, cm⁻¹: 29, 42, 50, 56, 68, 79, 94, 102, 163, 182, 191, 246, 251, 284, 315, 328, 353, 452, 467, 501, 503, 550, 610, 611, 648, 678, 720, 808, 850, 936, 963, 971, 982, 1000, 1023, 1058, 1073, 1075, 1084, 1146, 1189, 1224, 1253, 1286, 1297, 1362, 1379, 1394, 1407, 1418, 1423, 1443, 1454, 1464, 1480, 1480, 1486, 1487, 1793, 1827, 3065, 3067, 3068, 3088, 3130, 3144, 3144, 3156, 3172, 3180, 3184, 3186
Zero-point energy: 524.4 kJ/mol
Entropy at 298.15 K (vibrations below 60 cm^-1 counted as 60): 544.3 J/(mol K)
Rotational constants (GHz): 0.685, 0.514, 0.340